Computed positions (Å), molecules relaxed and distorted. Atoms in the order of the SMILES, hydrogens last

OCC/C(C[SiH3])=N/O

3.307 eV higher:
{"atoms": ["O", "C", "C", "C", "C", "Si", "N", "O", "H", "H", "H", "H", "H", "H", "H", "H", "H", "H", "H"],
 "positions": [[2.667, 0.687, -1.322], [2.279, 0.617, 0.086], [1.022, 0.926, 0.222], [-0.046, 0.206, -0.323], [-1.495, 0.411, -0.207], [-2.188, -0.599, 1.313], [0.319, -0.723, -1.138], [-0.817, -1.49, -1.733], [2.191, 0.04, -1.677], [2.848, 1.292, 0.597], [2.455, -0.404, 0.563], [0.835, 1.096, 1.469], [0.756, 2.047, -0.135], [-1.775, 1.454, 0.311], [-2.226, 0.101, -0.921], [-1.405, -0.504, 2.566], [-2.102, -2.077, 0.897], [-3.573, -0.413, 1.473], [-0.238, -2.189, -2.308]]}

Relaxed:
{"atoms": ["O", "C", "C", "C", "C", "Si", "N", "O", "H", "H", "H", "H", "H", "H", "H", "H", "H", "H", "H"],
 "positions": [[2.78, 0.663, -1.229], [2.355, 0.59, 0.116], [0.91, 1.018, 0.299], [-0.104, 0.137, -0.375], [-1.55, 0.363, -0.087], [-2.155, -0.743, 1.312], [0.338, -0.779, -1.154], [-0.712, -1.536, -1.707], [2.23, 0.034, -1.707], [3.0, 1.263, 0.678], [2.492, -0.419, 0.515], [0.671, 1.05, 1.366], [0.779, 2.035, -0.081], [-1.703, 1.402, 0.21], [-2.153, 0.157, -0.97], [-1.369, -0.452, 2.529], [-1.989, -2.162, 0.961], [-3.577, -0.454, 1.58], [-0.241, -2.166, -2.257]]}

C[S@@](=O)C[C@@](N)(C#N)C1CCC1

Relaxed:
{"atoms": ["C", "S", "O", "C", "C", "N", "C", "N", "C", "C", "C", "C", "H", "H", "H", "H", "H", "H", "H", "H", "H", "H", "H", "H", "H", "H"],
 "positions": [[1.58, -1.69, -2.873], [1.595, -0.871, -1.278], [2.53, 0.279, -1.395], [-0.085, -0.207, -1.408], [-0.367, 0.842, -0.304], [0.341, 2.106, -0.474], [-1.815, 1.12, -0.384], [-2.954, 1.298, -0.474], [-0.036, 0.278, 1.077], [-0.739, -1.007, 1.564], [-0.762, -0.389, 2.98], [-0.558, 1.0, 2.334], [1.416, -0.944, -3.648], [2.555, -2.153, -2.997], [0.801, -2.451, -2.883], [-0.198, 0.251, -2.392], [-0.76, -1.059, -1.319], [-0.002, 2.598, -1.289], [1.322, 1.901, -0.641], [1.049, 0.169, 1.136], [-0.221, -1.954, 1.421], [-1.747, -1.079, 1.154], [-1.658, -0.54, 3.577], [0.109, -0.693, 3.559], [-1.509, 1.491, 2.136], [0.114, 1.703, 2.819]]}

0.457 eV higher:
{"atoms": ["C", "S", "O", "C", "C", "N", "C", "N", "C", "C", "C", "C", "H", "H", "H", "H", "H", "H", "H", "H", "H", "H", "H", "H", "H", "H"],
 "positions": [[1.59, -1.702, -2.852], [1.636, -0.873, -1.243], [2.512, 0.264, -1.399], [-0.094, -0.165, -1.419], [-0.366, 0.81, -0.348], [0.35, 2.096, -0.48], [-1.836, 1.115, -0.393], [-2.957, 1.28, -0.478], [-0.022, 0.272, 1.068], [-0.753, -0.995, 1.558], [-0.754, -0.415, 3.006], [-0.534, 0.98, 2.316], [1.406, -0.943, -3.652], [2.563, -2.169, -3.01], [0.832, -2.476, -2.867], [-0.253, 0.248, -2.37], [-0.743, -1.055, -1.343], [0.01, 2.647, -1.258], [1.344, 1.866, -0.679], [1.041, 0.156, 1.151], [-0.246, -1.925, 1.425], [-1.734, -1.131, 1.163], [-1.67, -0.543, 3.525], [0.134, -0.669, 3.536], [-1.509, 1.477, 2.138], [0.107, 1.711, 2.84]]}

C=CC[C@@H](O)CF

Relaxed:
{"atoms": ["C", "C", "C", "C", "O", "C", "F", "H", "H", "H", "H", "H", "H", "H", "H", "H"],
 "positions": [[-1.235, 0.524, -2.093], [-1.328, -0.017, -0.88], [-0.297, -0.917, -0.274], [0.293, -0.358, 1.011], [1.101, -1.372, 1.579], [1.119, 0.876, 0.746], [1.665, 1.31, 1.953], [-2.012, 1.164, -2.486], [-0.38, 0.331, -2.728], [-2.201, 0.197, -0.271], [-0.74, -1.882, -0.023], [0.51, -1.106, -0.985], [-0.516, -0.091, 1.701], [1.553, -0.99, 2.336], [0.517, 1.685, 0.337], [1.947, 0.642, 0.076]]}

1.756 eV higher:
{"atoms": ["C", "C", "C", "C", "O", "C", "F", "H", "H", "H", "H", "H", "H", "H", "H", "H"],
 "positions": [[-1.32, 0.498, -2.13], [-1.382, -0.065, -0.866], [-0.228, -0.912, -0.322], [0.377, -0.294, 0.978], [1.139, -1.32, 1.568], [1.121, 0.811, 0.848], [1.684, 1.269, 2.0], [-1.946, 1.182, -2.411], [-0.388, 0.366, -2.755], [-2.177, 0.218, -0.263], [-0.722, -1.858, -0.014], [0.493, -1.014, -1.011], [-0.598, -0.068, 1.667], [1.584, -0.972, 2.324], [0.464, 1.685, 0.386], [1.967, 0.702, 0.051]]}